Geometry, calculated (isolated molecules, Å, at the energy minimum):

**CC(=O)CC[C@](O)(C#N)S(C)(=O)=O, C7H11NO4S**

Rotational constants (GHz): 1.163, 0.582, 0.504

24
CC(=O)CC[C@](O)(C#N)S(C)(=O)=O C7H11NO4S
C 0.4718 -1.9605 -2.6479
C -0.3933 -1.3758 -1.5738
O -0.9199 -2.0790 -0.7307
C -0.5667 0.1215 -1.6035
C -1.3047 0.7527 -0.4255
C -0.7289 0.5365 0.9877
O -1.0143 -0.6931 1.5618
C -1.2515 1.5853 1.8806
N -1.6383 2.4210 2.5792
S 1.1045 0.7518 0.9343
C 1.5666 0.7120 2.6331
O 1.6274 -0.4242 0.2956
O 1.3763 2.0453 0.3779
H 1.5078 -1.7390 -2.3859
H 0.2691 -1.5000 -3.6136
H 0.3337 -3.0355 -2.6968
H -1.1359 0.3464 -2.5106
H 0.4125 0.5764 -1.7531
H -2.3282 0.3789 -0.3733
H -1.3540 1.8255 -0.6021
H -1.0437 -1.3449 0.8330
H 1.1604 -0.1948 3.0725
H 2.6540 0.6887 2.6344
H 1.1952 1.6047 3.1267

**CC(=O)CC[C@](O)(C#N)c1ccc(F)cc1, C12H12FNO2**

Rotational constants (GHz): 0.773, 0.336, 0.266

28
CC(=O)CC[C@](O)(C#N)c1ccc(F)cc1 C12H12FNO2
C -2.4599 -2.7309 -1.4393
C -1.2655 -2.4288 -0.5801
O -0.3367 -3.2076 -0.4869
C -1.2909 -1.1147 0.1687
C -0.2390 -0.9972 1.2637
C 1.1249 -0.4868 0.7560
O 1.6278 -1.2848 -0.2836
C 2.0577 -0.5312 1.9142
N 2.7452 -0.5695 2.8434
C 1.0157 0.9515 0.2678
C 1.0709 1.2386 -1.0918
C 0.9145 2.5462 -1.5436
C 0.7078 3.5475 -0.6154
F 0.5591 4.8106 -1.0438
C 0.6580 3.2954 0.7449
C 0.8156 1.9871 1.1803
H -2.7144 -1.8677 -2.0538
H -2.2625 -3.5961 -2.0633
H -3.3177 -2.9334 -0.7967
H -2.2918 -0.9938 0.5876
H -1.1850 -0.3139 -0.5700
H -0.5822 -0.3104 2.0362
H -0.0862 -1.9688 1.7361
H 1.2119 -2.1581 -0.2237
H 1.2519 0.4383 -1.7925
H 0.9582 2.7899 -2.5946
H 0.5102 4.1100 1.4378
H 0.8023 1.7785 2.2423

**CC(=O)N[C@](O)(C#N)CCCl, C6H9ClN2O2**

Rotational constants (GHz): 1.190, 0.722, 0.566

20
CC(=O)N[C@](O)(C#N)CCCl C6H9ClN2O2
C -0.3258 0.3793 -2.9854
C 0.5111 -0.0584 -1.8171
O 1.5514 -0.6875 -1.9518
N 0.0514 0.2876 -0.5842
C 0.7179 -0.2043 0.6054
O 2.0810 0.0753 0.5770
C 0.4977 -1.6799 0.7099
N 0.2712 -2.8045 0.8561
C 0.1709 0.4689 1.8628
C -1.2552 0.1411 2.2523
Cl -2.4731 0.9793 1.2303
H -1.1266 1.0561 -2.6986
H -0.7547 -0.5081 -3.4472
H 0.3195 0.8596 -3.7155
H -0.8470 0.7288 -0.4788
H 2.3972 -0.2708 -0.2739
H 0.8222 0.1405 2.6732
H 0.3083 1.5426 1.7414
H -1.4668 -0.9220 2.1793
H -1.4505 0.4765 3.2649

**CC(=O)N[C@](O)(C#N)CCc1ccccc1, C12H14N2O2**

Rotational constants (GHz): 0.764, 0.437, 0.362

30
CC(=O)N[C@](O)(C#N)CCc1ccccc1 C12H14N2O2
C 0.3213 2.6237 -1.6556
C 1.2004 2.1339 -0.5382
O 2.3159 2.5929 -0.3313
N 0.6738 1.1655 0.2572
C 1.4863 0.5260 1.2784
O 2.0775 1.4729 2.1103
C 2.5391 -0.2978 0.6051
N 3.3030 -1.0003 0.0945
C 0.6310 -0.3764 2.1674
C 0.1331 -1.6824 1.5409
C -0.7714 -1.4937 0.3502
C -2.0539 -0.9634 0.5127
C -2.8694 -0.7222 -0.5876
C -2.4133 -1.0136 -1.8703
C -1.1422 -1.5505 -2.0425
C -0.3271 -1.7876 -0.9391
H -0.5659 2.0098 -1.7935
H 0.0230 3.6475 -1.4388
H 0.9082 2.6323 -2.5703
H -0.1911 0.7238 -0.0063
H 2.5190 2.1002 1.5139
H -0.2007 0.2389 2.5134
H 1.2505 -0.6059 3.0331
H -0.4015 -2.2297 2.3186
H 0.9883 -2.2939 1.2530
H -2.4152 -0.7371 1.5084
H -3.8594 -0.3128 -0.4443
H -3.0466 -0.8297 -2.7263
H -0.7822 -1.7837 -3.0346
H 0.6696 -2.1866 -1.0782

**CC(=O)N[C@](O)(C#N)CCl, C5H7ClN2O2**

Rotational constants (GHz): 1.569, 0.815, 0.707

17
CC(=O)N[C@](O)(C#N)CCl C5H7ClN2O2
C -1.0171 -0.6739 2.3875
C -0.4117 0.2296 1.3518
O -0.3314 1.4396 1.5021
N 0.0610 -0.3756 0.2240
C 0.4706 0.4290 -0.9101
O 1.3909 1.4022 -0.5454
C -0.7316 1.0527 -1.5388
N -1.6576 1.5222 -2.0470
C 1.1979 -0.4434 -1.9259
Cl 0.2112 -1.8251 -2.4406
H -0.5723 -0.4464 3.3521
H -2.0809 -0.4525 2.4471
H -0.8814 -1.7279 2.1590
H -0.1725 -1.3376 0.0405
H 0.9842 1.8748 0.2014
H 2.1016 -0.8196 -1.4581
H 1.4391 0.1517 -2.7995